Isomers, calculated (isolated molecules, 298.15 K)

**C4H8ClNS (±0.007 eV)**

isomer: enthalpy above the lowest of these (eV)
- CN(/C=C/S)CCl: 0.000
- CN(/C=C\S)CCl: 0.070

**C15H25NO3 (±0.013 eV)**

- O=C(NC1CCCCC1)[C@@H]1CCC[C@@H]2OCOC[C@H]21: 0.000
- O=C(NC1CCCCC1)[C@@H]1CCC[C@@H]2OCOC[C@@H]21: 0.195
- O=C(NC1CCCCC1)[C@@H]1CCC[C@H]2OCOC[C@H]21: 0.208
- O=C(NC1CCCCC1)[C@@H]1CCC[C@H]2OCOC[C@@H]21: 0.303

**C7H12O2 (±0.008 eV)**

- CC(=O)[C@@H]1CC[C@H](O)C1: 0.000
- CC(=O)[C@@H]1CC[C@@H](O)C1: 0.073

**C7H6N6O3S (±0.03 eV)**

- CSC(=O)NC(=O)C#Cc1nnnn1C(N)=O: 0.000
- CS(=O)(=O)c1nncnc1/C=N/c1conn1: 2.336
- O=S(=O)(C/C=C/c1cnncn1)c1nnno1: 2.874

**C14H10N6O3 (±0.04 eV)**

- NC(=O)c1nnnn1C(=O)CC(=O)c1cncc2ccccc12: 0.000
- NC(=O)c1ccnc(COc2nnco2)c1C#Cn1cccn1: 2.361

**C8H17O3PS (±0.01 eV)**

- COP(=O)(OC)[C@@H]1CCC[C@H](S)C1: 0.000
- COP(=O)(OC)[C@@H]1CCC[C@@H](S)C1: 0.001

**C9H10FN (±0.009 eV)**

- N/C=C\c1cccc(CF)c1: 0.000
- N/C=C/c1cccc(CF)c1: 0.030

**C6H10N2O2 (±0.02 eV)**

- NC(=O)[C@@H]1CCNC(=O)C1: 0.000
- N#CCC[C@@H](CN)C(=O)O: 0.713
- C=CNC(=O)NCC(C)=O: 0.993
- N#CN1CCO[C@@H](CO)C1: 2.365